## Computed acidities of O=C1OCC1Cl (isolated molecules, 298.15 K, ±1.8 kJ/mol)

ion formed,atom,deprotonation enthalpy (kJ/mol)
O=C1OC[C-]1Cl,C,1501